**Computed conformers (isolated molecules, atoms numbered as in the SMILES, hydrogens last, ±0.1 kcal/mol)**

COCOC(=O)c1cccc(CN)c1

conformer  shape                                                                                        relative energy (kcal/mol)
1          C1-O2-C3-O4 -74°; O2-C3-O4-C5 102°; C3-O4-C5-O6 1°; O4-C5-C7-C8 3°; C10-C11-C12-N13 92°      0.00
2          C1-O2-C3-O4 -74°; O2-C3-O4-C5 103°; C3-O4-C5-O6 3°; O4-C5-C7-C8 -174°; C10-C11-C12-N13 89°   0.06
3          C1-O2-C3-O4 71°; O2-C3-O4-C5 -180°; C3-O4-C5-O6 0°; O4-C5-C7-C8 3°; C10-C11-C12-N13 42°      0.18
4          C1-O2-C3-O4 72°; O2-C3-O4-C5 -178°; C3-O4-C5-O6 0°; O4-C5-C7-C8 3°; C10-C11-C12-N13 90°      0.46
5          C1-O2-C3-O4 71°; O2-C3-O4-C5 -180°; C3-O4-C5-O6 0°; O4-C5-C7-C8 -179°; C10-C11-C12-N13 -90°  0.49

COCOC(=O)c1cccc(CO)c1

conformer  shape                                                                                       relative energy (kcal/mol)
1          C1-O2-C3-O4 68°; O2-C3-O4-C5 85°; C3-O4-C5-O6 5°; O4-C5-C7-C8 -178°; C10-C11-C12-O13 -128°  0.00
2          C1-O2-C3-O4 -71°; O2-C3-O4-C5 179°; C3-O4-C5-O6 0°; O4-C5-C7-C8 -3°; C10-C11-C12-O13 -53°   0.08
3          C1-O2-C3-O4 -70°; O2-C3-O4-C5 180°; C3-O4-C5-O6 1°; O4-C5-C7-C8 0°; C10-C11-C12-O13 47°     0.09
4          C1-O2-C3-O4 72°; O2-C3-O4-C5 -176°; C3-O4-C5-O6 1°; O4-C5-C7-C8 -176°; C10-C11-C12-O13 51°  0.23
5          C1-O2-C3-O4 -70°; O2-C3-O4-C5 177°; C3-O4-C5-O6 1°; O4-C5-C7-C8 177°; C10-C11-C12-O13 -16°  0.90

COCOC(=O)c1cccc(OC(C)=O)c1

conformer  shape                                                                                        relative energy (kcal/mol)
1          C1-O2-C3-O4 67°; O2-C3-O4-C5 84°; C3-O4-C5-O6 4°; O4-C5-C7-C8 1°; C10-C11-O12-C13 -64°       0.00
2          C1-O2-C3-O4 67°; O2-C3-O4-C5 84°; C3-O4-C5-O6 6°; O4-C5-C7-C8 180°; C10-C11-O12-C13 -73°     0.08
3          C1-O2-C3-O4 -75°; O2-C3-O4-C5 102°; C3-O4-C5-O6 2°; O4-C5-C7-C8 -179°; C10-C11-O12-C13 116°  0.21
4          C1-O2-C3-O4 71°; O2-C3-O4-C5 179°; C3-O4-C5-O6 0°; O4-C5-C7-C8 1°; C10-C11-O12-C13 61°       0.25
5          C1-O2-C3-O4 71°; O2-C3-O4-C5 -175°; C3-O4-C5-O6 -1°; O4-C5-C7-C8 4°; C10-C11-O12-C13 -88°    0.40

COCOC(=O)c1cccc(OC)c1

conformer  shape                                                                                       relative energy (kcal/mol)
1          C1-O2-C3-O4 70°; O2-C3-O4-C5 -178°; C3-O4-C5-O6 -1°; O4-C5-C7-C8 1°; C10-C11-O12-C13 179°   0.00
2          C1-O2-C3-O4 -73°; O2-C3-O4-C5 103°; C3-O4-C5-O6 1°; O4-C5-C7-C8 -178°; C10-C11-O12-C13 -1°  0.25
3          C1-O2-C3-O4 -72°; O2-C3-O4-C5 178°; C3-O4-C5-O6 0°; O4-C5-C7-C8 176°; C10-C11-O12-C13 179°  0.34
4          C1-O2-C3-O4 70°; O2-C3-O4-C5 179°; C3-O4-C5-O6 -1°; O4-C5-C7-C8 179°; C10-C11-O12-C13 0°    0.70

COCOC(=O)c1cccc(S(C)(=O)=O)c1

conformer  shape                                                                                         relative energy (kcal/mol)
1          C1-O2-C3-O4 70°; O2-C3-O4-C5 -179°; C3-O4-C5-O6 -1°; O4-C5-C7-C8 -178°; C10-C11-S12-C13 -92°  0.00
2          C1-O2-C3-O4 -75°; O2-C3-O4-C5 102°; C3-O4-C5-O6 2°; O4-C5-C7-C8 2°; C10-C11-S12-C13 -94°      0.07
3          C1-O2-C3-O4 72°; O2-C3-O4-C5 -178°; C3-O4-C5-O6 0°; O4-C5-C7-C8 5°; C10-C11-S12-C13 96°       0.53
4          C1-O2-C3-O4 72°; O2-C3-O4-C5 179°; C3-O4-C5-O6 0°; O4-C5-C7-C8 -1°; C10-C11-S12-C13 -99°      0.68

COCOC(=O)c1cccc(SC)c1

conformer  shape                                                                                          relative energy (kcal/mol)
1          C1-O2-C3-O4 -74°; O2-C3-O4-C5 101°; C3-O4-C5-O6 2°; O4-C5-C7-C8 180°; C10-C11-S12-C13 -180°    0.00
2          C1-O2-C3-O4 74°; O2-C3-O4-C5 -102°; C3-O4-C5-O6 -2°; O4-C5-C7-C8 -2°; C10-C11-S12-C13 1°       0.44
3          C1-O2-C3-O4 71°; O2-C3-O4-C5 -176°; C3-O4-C5-O6 -1°; O4-C5-C7-C8 -177°; C10-C11-S12-C13 -178°  0.51
4          C1-O2-C3-O4 -70°; O2-C3-O4-C5 178°; C3-O4-C5-O6 1°; O4-C5-C7-C8 178°; C10-C11-S12-C13 -1°      0.82
5          C1-O2-C3-O4 71°; O2-C3-O4-C5 -179°; C3-O4-C5-O6 0°; O4-C5-C7-C8 3°; C10-C11-S12-C13 1°         0.93